Geometry and vibrations (calculated, gas phase, Å, at the energy minimum)

COc1ccc([P@@H]CC=O)cc1, C9H11O2P:

23
C9H11O2P
H -0.113 -3.713 1.851
C -0.755 -0.355 -0.424
C -0.231 -1.372 0.369
C 0.342 1.518 -2.913
C 0.264 0.255 2.082
H -0.372 3.524 -2.768
H -0.377 1.252 -3.712
O 1.310 0.826 -2.705
H -1.140 -0.608 -1.403
P -1.448 2.352 -0.955
H 0.815 3.063 -1.518
H 1.363 -3.872 2.828
H -0.224 -2.383 -0.007
H -2.203 1.591 -1.880
C -0.029 2.721 -2.114
O 0.831 -1.972 2.472
C 0.887 -3.315 2.028
C -0.272 1.251 1.288
H 1.482 -3.404 1.118
H 0.664 0.470 3.063
H -0.301 2.266 1.661
C -0.783 0.968 0.013
C 0.288 -1.064 1.624

Frequencies (harmonic, cm-1): 32, 48, 73, 87, 115, 182, 193, 256, 283, 296, 342, 382, 418, 482, 495, 529, 630, 644, 658, 726, 769, 816, 823, 840, 865, 914, 954, 974, 980, 1029, 1075, 1078, 1129, 1135, 1183, 1189, 1201, 1203, 1213, 1290, 1326, 1338, 1418, 1438, 1446, 1480, 1508, 1517, 1541, 1615, 1649, 1767, 2389, 2905, 3025, 3057, 3095, 3134, 3161, 3174, 3182, 3207, 3222
Zero-point energy: 4.905 eV
Entropy at 298.15 K (vibrations below 60 cm^-1 counted as 60): 462.8 J/(mol K)
Rotational constants (GHz): 1.619, 0.447, 0.389

CO[C@@H]1CCCc2ncncc2C1, C10H14N2O:

27
C10H14N2O
C 2.272 1.087 0.303
H 0.398 -2.360 -0.954
C -1.910 1.269 2.613
H -1.118 -0.001 -2.145
H -0.898 1.471 2.976
H 0.541 0.259 2.020
H -1.773 -1.857 0.200
N 2.251 -0.103 -2.126
H -1.700 -1.646 -2.257
H -2.811 -0.583 -0.409
H -2.249 2.130 2.030
C 0.291 -0.253 1.090
C -1.768 -0.873 -0.278
C 0.339 -1.501 -1.630
C -1.148 0.107 0.701
H -1.157 1.117 0.267
C 1.309 0.119 0.055
H 3.859 1.120 -2.505
C -1.099 -0.972 -1.645
C 1.340 -0.465 -1.216
N 3.190 1.461 -0.591
C 3.125 0.837 -1.763
H 0.624 -1.841 -2.623
H 0.326 -1.325 1.300
H 2.311 1.581 1.268
H -2.566 1.135 3.468
O -1.980 0.086 1.850

Frequencies (harmonic, cm-1): 68, 82, 112, 137, 174, 245, 249, 296, 323, 340, 395, 437, 449, 467, 510, 537, 610, 665, 750, 794, 835, 854, 893, 901, 936, 944, 985, 1008, 1017, 1074, 1089, 1120, 1142, 1148, 1159, 1185, 1196, 1211, 1235, 1252, 1260, 1276, 1292, 1314, 1346, 1353, 1376, 1387, 1392, 1419, 1435, 1475, 1481, 1486, 1493, 1498, 1501, 1507, 1515, 1604, 1627, 2974, 3000, 3026, 3031, 3036, 3038, 3056, 3083, 3089, 3093, 3116, 3141, 3153, 3189
Zero-point energy: 6.316 eV
Entropy at 298.15 K (vibrations below 60 cm^-1 counted as 60): 437.1 J/(mol K)
Rotational constants (GHz): 1.386, 0.589, 0.440

C[C@@](CS)(COC(=O)[C@H]1CCCc2cccnc21)c1nnon1, C15H18N4O3S:

41
C15H18N4O3S
H 2.256 -1.821 0.079
C 2.353 -1.623 1.149
H -0.869 3.128 0.983
C 0.077 2.609 0.890
H 3.274 3.012 -0.103
H -2.159 0.475 0.713
C -1.592 0.347 -1.925
N -0.222 1.005 -3.420
N 0.087 1.334 1.269
C -2.969 0.083 0.099
H 1.140 4.295 0.089
H 3.706 -0.593 2.464
H -3.098 -1.613 -2.945
C -1.489 -1.801 -0.754
H 1.125 -0.796 2.712
O -0.725 2.094 -2.717
C 1.198 3.259 0.388
C 3.646 -0.862 1.406
N -1.592 1.636 -1.776
C -3.517 -1.180 -2.037
C 1.231 0.646 1.154
H 4.533 1.024 0.816
H -2.003 -2.470 -0.068
H -4.199 -0.378 -2.317
C 2.414 1.203 0.668
H -4.082 -1.943 -1.505
H -3.565 0.932 -0.232
O -0.923 -1.984 1.894
H 3.820 0.111 -0.497
H 2.350 -2.584 1.664
C -0.141 -1.420 1.173
S -4.074 -0.912 1.133
C -2.404 -0.637 -1.136
C 2.377 2.542 0.280
C 3.682 0.396 0.549
N -0.740 -0.034 -2.951
H 4.508 -1.489 1.183
C 1.158 -0.792 1.621
H -1.182 -2.341 -1.647
O -0.282 -1.309 -0.161
H -3.111 -1.546 1.813

Frequencies (harmonic, cm-1): 20, 28, 47, 52, 65, 87, 102, 118, 126, 140, 161, 177, 219, 229, 253, 263, 288, 302, 312, 339, 346, 347, 383, 406, 430, 448, 472, 481, 511, 547, 593, 630, 652, 663, 702, 709, 721, 752, 761, 780, 798, 798, 809, 839, 869, 880, 890, 921, 942, 956, 964, 967, 994, 999, 1025, 1045, 1050, 1058, 1066, 1072, 1090, 1115, 1127, 1135, 1165, 1174, 1204, 1206, 1232, 1240, 1265, 1275, 1280, 1288, 1303, 1305, 1311, 1322, 1352, 1356, 1376, 1383, 1389, 1403, 1414, 1464, 1475, 1482, 1489, 1493, 1497, 1499, 1507, 1507, 1509, 1587, 1624, 1637, 1792, 2698, 3024, 3034, 3042, 3043, 3064, 3067, 3076, 3087, 3093, 3099, 3122, 3124, 3136, 3150, 3173, 3178, 3211
Zero-point energy: 8.821 eV
Entropy at 298.15 K (vibrations below 60 cm^-1 counted as 60): 622.7 J/(mol K)
Rotational constants (GHz): 0.345, 0.219, 0.177

C#C/C=C/C=C/C=C\SC, C9H10S:

20
C9H10S
C -2.543 2.041 -3.479
S -1.410 0.866 -2.716
C 0.174 0.256 -0.037
H -3.121 1.485 -4.212
C 1.656 -3.086 3.217
H 0.756 2.340 -0.085
C 0.923 -0.102 1.028
C 1.660 -4.189 3.712
H -3.215 2.468 -2.740
C 0.169 1.586 -0.594
H -0.466 2.985 -2.041
H 2.318 -1.050 3.116
H 1.656 -5.160 4.141
C 0.911 -1.427 1.593
C 1.666 -1.782 2.654
H 1.573 0.633 1.491
H -1.991 2.828 -3.986
H -0.470 -0.486 -0.500
H 0.262 -2.164 1.137
C -0.507 1.958 -1.699

Frequencies (harmonic, cm-1): 33, 52, 73, 87, 130, 163, 210, 215, 228, 257, 379, 414, 435, 496, 563, 609, 642, 655, 727, 741, 784, 830, 890, 934, 962, 978, 999, 1016, 1019, 1113, 1178, 1209, 1253, 1316, 1326, 1327, 1357, 1396, 1478, 1491, 1589, 1650, 1659, 2150, 3050, 3142, 3144, 3150, 3154, 3158, 3162, 3170, 3176, 3462
Zero-point energy: 4.264 eV
Entropy at 298.15 K (vibrations below 60 cm^-1 counted as 60): 456.3 J/(mol K)
Rotational constants (GHz): 4.443, 0.297, 0.280